# Reaction enthalpies from bond strengths (calculated, gas phase, 298.15 K, bond dissociation enthalpies in kJ/mol, ±1.8 kJ/mol)

COCCCOC + [H][H] → CCCOC + CO: ΔH -66 kJ/mol
  broken: C-O in COCCCOC 362, H-H in [H][H] 435
  formed: C-H in CCCOC 425, O-H in CO 438